# Electron affinities of radicals, computed (gas phase, 298.15 K, ±0.02 eV)

radical: anion, electron affinity (eV)
COCC([NH])CCc1ccccc1: COCC([NH-])CCc1ccccc1, 1.203
CC(C)C1[CH]C(=O)N(C=O)C1: CC(C)C1[CH-]C(=O)N(C=O)C1, 2.283
[O]C(=O)c1cccnc1Br: O=C([O-])c1cccnc1Br, 3.862